**Computed heats of reaction (gas phase, 298.15 K, ±1 kcal/mol)**

reaction: type; ΔH (kcal/mol)
COCC1CCC(c2ccc(C#N)cc2Cl)C1=O + hydrogen chloride, Cl ⇌ COCC1CCC(c2ccc(C#N)cc2)C1=O + chlorine, ClCl: reverse of the chlorination of the aromatic ring; 28.4
COCC1CCC(c2ccc(C#N)c([N+](=O)[O-])c2)C1=O + water, O ⇌ COCC1CCC(c2ccc(C#N)cc2)C1=O + nitric acid, O[N+](=O)[O-]: reverse of the nitration of the aromatic ring with nitric acid; 25.1
COCC1CCC(c2ccc(C(N)=O)cc2)C1=O ⇌ COCC1CCC(c2ccc(C#N)cc2)C1=O + water, O: reverse of the addition of water to the C≡N bond; 16.7
COCC1CCC(c2ccc(C#N)cc2)C1(O)C#N ⇌ COCC1CCC(c2ccc(C#N)cc2)C1=O + hydrogen cyanide, C#N: reverse of the addition of hydrogen cyanide to the carbonyl group; 11.5